# Vibrations of CC(=O)Oc1cncc(-c2ccccc2)c1, C13H11NO2, calculated (isolated molecules, harmonic)

Harmonic vibrations (cm^-1): 36, 48, 58, 79, 85, 102, 144, 255, 269, 284, 336, 352, 412, 422, 486, 513, 546, 585, 606, 624, 628, 686, 711, 721, 743, 776, 861, 876, 912, 928, 938, 946, 969, 991, 1007, 1017, 1029, 1043, 1049, 1071, 1080, 1102, 1174, 1185, 1203, 1216, 1242, 1260, 1310, 1328, 1350, 1357, 1410, 1447, 1479, 1480, 1487, 1494, 1538, 1615, 1632, 1641, 1654, 1824, 3067, 3143, 3174, 3178, 3182, 3185, 3186, 3191, 3200, 3210, 3215
Zero-point energy: 554 kJ/mol
Entropy at 298.15 K (vibrations below 60 cm^-1 counted as 60): 493.8 J/(mol K)
Rotational constants (GHz): 1.072, 0.291, 0.238